**Bond strengths (calculated, gas phase, 298.15 K, ±0.5 kcal/mol)**

**CCc1ccc(-c2ccccc2)nn1**

bond,radicals formed,bond dissociation enthalpy (kcal/mol)
C-C,[CH3] + [CH2]c1ccc(-c2ccccc2)nn1,78.8
C-H,C[CH]c1ccc(-c2ccccc2)nn1 + [H],87.5
C-C,[CH2]C + [c]1ccc(-c2ccccc2)nn1,101.0
C-H,[CH2]Cc1ccc(-c2ccccc2)nn1 + [H],101.7
C-H,CCc1c[c]c(-c2ccccc2)nn1 + [H],109.6
C-H,CCc1[c]cc(-c2ccccc2)nn1 + [H],110.6
C-H,CCc1ccc(-c2[c]cccc2)nn1 + [H],111.4
C-H,CCc1ccc(-c2c[c]ccc2)nn1 + [H],112.7
C-H,CCc1ccc(-c2cc[c]cc2)nn1 + [H],112.9
C-C,CCc1cc[c]nn1 + [c]1ccccc1,115.4

**CCc1ccc(Br)nn1**

bond,radicals formed,bond dissociation enthalpy (kcal/mol)
C-Br,CCc1cc[c]nn1 + [Br],77.7
C-C,[CH3] + [CH2]c1ccc(Br)nn1,79.7
C-H,C[CH]c1ccc(Br)nn1 + [H],88.1
C-C,[CH2]C + Brc1cc[c]nn1,101.6
C-H,[CH2]Cc1ccc(Br)nn1 + [H],101.8
C-H,CCc1[c]cc(Br)nn1 + [H],111.0
C-H,CCc1c[c]c(Br)nn1 + [H],112.3